Computed positions (Å), relaxed positions (Å), forces (eV/Å, ±0.009) and work on the way back, half of force times distance (eV), a distorted molecule. Atoms in the order of the SMILES, hydrogens last

CC(=O)c1ccc(B(O)O)s1

atom x y z x0 y0 z0 Fx Fy Fz work
C1 0.854 2.205 2.625 0.842 2.287 2.573 0.937 2.496 -8.097 0.307
C2 0.617 0.858 2.289 0.577 0.820 2.354 -0.236 -4.257 9.442 0.392
O3 0.546 -0.052 3.281 0.631 0.015 3.263 0.556 3.355 -3.619 0.169
C4 0.301 0.510 1.072 0.247 0.389 0.983 -1.492 -4.229 -8.172 0.660
C5 0.274 1.272 -0.094 0.136 1.153 -0.158 -4.382 -16.150 -1.836 1.322
C6 -0.361 0.423 -1.286 -0.196 0.377 -1.288 3.211 -2.327 4.674 0.314
C7 -0.335 -1.067 -1.015 -0.334 -0.965 -1.000 -0.434 4.803 1.128 0.253
B8 -0.713 -2.232 -1.972 -0.694 -2.103 -1.991 0.689 2.587 -1.687 0.189
O9 -0.792 -1.718 -3.305 -0.908 -1.749 -3.291 -3.060 -4.792 -1.405 0.242
O10 -0.790 -3.485 -1.517 -0.775 -3.373 -1.500 0.408 1.872 2.274 0.127
S11 -0.079 -1.334 0.672 -0.054 -1.267 0.663 0.699 2.459 0.422 0.089
H12 1.744 2.626 2.031 1.670 2.620 1.947 -0.795 -0.867 0.437 0.014
H13 1.118 2.387 3.496 1.082 2.448 3.619 1.876 1.122 8.307 0.511
H14 0.137 2.930 2.291 -0.035 2.874 2.301 -1.005 -0.056 -0.001 0.088
H15 0.365 2.149 -0.066 0.286 2.222 -0.175 1.484 12.770 -0.156 0.416
H16 -0.349 0.826 -2.235 -0.335 0.773 -2.283 -0.391 0.607 -1.924 0.027
H17 -1.370 -2.474 -3.959 -1.133 -2.468 -3.881 2.736 3.387 2.782 0.443
H18 -0.997 -4.052 -2.185 -1.003 -4.052 -2.136 -0.797 -2.782 -2.569 -0.061

Sum of the work: 5.504 eV. Energy above the relaxed shape: 5.373 eV